# Calculated bond strengths (isolated molecules, 298.15 K, from a machine-learned potential, ±0.02 eV)

## CNc1cccc(C)c1

| bond | radicals formed | bond dissociation enthalpy (eV) |
| --- | --- | --- |
| C-H | CNc1cc[c]c(C)c1 + hydrogen atom, [H] | 4.925 |
| C-H | CNc1[c]ccc(C)c1 + hydrogen atom, [H] | 4.898 |
| C-H | CNc1[c]c(C)ccc1 + hydrogen atom, [H] | 4.880 |
| C-H | CNc1c[c]cc(C)c1 + hydrogen atom, [H] | 4.864 |
| C-C | CNc1c[c]ccc1 + methyl radical, [CH3] | 4.455 |
| C-N | C[NH] + Cc1c[c]ccc1 | 4.345 |
| C-H | [CH2]Nc1cccc(C)c1 + hydrogen atom, [H] | 3.959 |
| C-H | [CH2]c1cccc(NC)c1 + hydrogen atom, [H] | 3.876 |
| N-H | C[N]c1cccc(C)c1 + hydrogen atom, [H] | 3.822 |
| C-N | methyl radical, [CH3] + Cc1cccc([NH])c1 | 3.106 |

## CNc1cccc(F)c1

| bond | radicals formed | bond dissociation enthalpy (eV) |
| --- | --- | --- |
| C-F | CNc1c[c]ccc1 + fluorine atom, [F] | 5.499 |
| C-H | CNc1cc[c]c(F)c1 + hydrogen atom, [H] | 5.041 |
| C-H | CNc1[c]c(F)ccc1 + hydrogen atom, [H] | 5.007 |
| C-H | CNc1[c]ccc(F)c1 + hydrogen atom, [H] | 4.936 |
| C-H | CNc1c[c]cc(F)c1 + hydrogen atom, [H] | 4.887 |
| C-N | C[NH] + Fc1c[c]ccc1 | 4.391 |
| C-H | [CH2]Nc1cccc(F)c1 + hydrogen atom, [H] | 3.973 |
| N-H | C[N]c1cccc(F)c1 + hydrogen atom, [H] | 3.864 |
| C-N | methyl radical, [CH3] + [NH]c1cccc(F)c1 | 3.173 |

## CNc1cccc(N)c1

| bond | radicals formed | bond dissociation enthalpy (eV) |
| --- | --- | --- |
| C-H | CNc1cc[c]c(N)c1 + hydrogen atom, [H] | 4.957 |
| C-H | CNc1[c]ccc(N)c1 + hydrogen atom, [H] | 4.932 |
| C-H | CNc1[c]c(N)ccc1 + hydrogen atom, [H] | 4.917 |
| C-H | CNc1c[c]cc(N)c1 + hydrogen atom, [H] | 4.867 |
| C-N | CNc1c[c]ccc1 + amino radical, [NH2] | 4.501 |
| C-N | C[NH] + Nc1c[c]ccc1 | 4.351 |
| C-H | [CH2]Nc1cccc(N)c1 + hydrogen atom, [H] | 3.955 |
| N-H | CNc1cccc([NH])c1 + hydrogen atom, [H] | 3.916 |
| N-H | C[N]c1cccc(N)c1 + hydrogen atom, [H] | 3.828 |
| C-N | methyl radical, [CH3] + [NH]c1cccc(N)c1 | 3.116 |